# Acidities of NCC1CCC(c2ccc(C(F)(F)F)cc2)C1, computed (isolated molecules, 298.15 K, ±3 kJ/mol)

ion formed,atom,deprotonation enthalpy (kJ/mol)
[NH-]CC1CCC(c2ccc(C(F)(F)F)cc2)C1,N,1600